Effects of one substituent (computed, gas phase, 298.15 K, machine-learned potential, ±2 kJ/mol)

Bond dissociation enthalpy

substituent: molecule; product; bond dissociation enthalpy (kJ/mol)
vinyl: C=CCC(C)(C)OC; [CH2]C=C + CO[C](C)C; 295
ethynyl: C#CCC(C)(C)OC; C#C[CH2] + CO[C](C)C; 313
dimethylamino: COC(C)(C)CN(C)C; CO[C](C)C + [CH2]N(C)C; 315
formyl: COC(C)(C)CC=O; CO[C](C)C + [CH2]C=O; 325
amino: COC(C)(C)CN; CO[C](C)C + [CH2]N; 328
mercapto: COC(C)(C)CS; CO[C](C)C + [CH2]S; 332
cyano: COC(C)(C)CC#N; CO[C](C)C + [CH2]C#N; 333
acetamido: COC(C)(C)CNC(C)=O; CO[C](C)C + [CH2]NC(C)=O; 338
carboxy: COC(C)(C)CC(=O)O; CO[C](C)C + [CH2]C(=O)O; 340
cyclopropyl: COC(C)(C)CC1CC1; CO[C](C)C + [CH2]C1CC1; 343
methoxy: COCC(C)(C)OC; [CH2]OC + CO[C](C)C; 343
carbamoyl: COC(C)(C)CC(N)=O; CO[C](C)C + [CH2]C(N)=O; 349
chloro: COC(C)(C)CCl; CO[C](C)C + [CH2]Cl; 351
methyl: CCC(C)(C)OC; [CH2]C + CO[C](C)C; 351
bromo: COC(C)(C)CBr; CO[C](C)C + [CH2]Br; 355
acetoxy: COC(C)(C)COC(C)=O; CO[C](C)C + [CH2]OC(C)=O; 356
trifluoromethyl: COC(C)(C)CC(F)(F)F; CO[C](C)C + [CH2]C(F)(F)F; 358
hydroxymethyl: COC(C)(C)CCO; CO[C](C)C + [CH2]CO; 362
fluoro: COC(C)(C)CF; CO[C](C)C + [CH2]F; 364
methylsulfonyl: COC(C)(C)CS(C)(=O)=O; CO[C](C)C + [CH2]S(C)(=O)=O; 366

substituent: molecule; product; bond dissociation enthalpy (kJ/mol)
4-(trifluoromethyl)phenyl: OCC(CO)c1ccc(C(F)(F)F)cc1; [CH2]O + OC[CH]c1ccc(C(F)(F)F)cc1; 318
phenyl: OCC(CO)c1ccccc1; [CH2]O + OC[CH]c1ccccc1; 321
methylthio: CSC(CO)CO; CS[CH]CO + [CH2]O; 339
amino: NC(CO)CO; N[CH]CO + [CH2]O; 343
mercapto: OCC(S)CO; [CH2]O + OC[CH]S; 346
acetamido: CC(=O)NC(CO)CO; CC(=O)N[CH]CO + [CH2]O; 346
dimethylphosphino: CP(C)C(CO)CO; CP(C)[CH]CO + [CH2]O; 348
carboxy: O=C(O)C(CO)CO; O=C(O)[CH]CO + [CH2]O; 350
chloromethyl: OCC(CO)CCl; [CH2]O + OC[CH]CCl; 363
methyl: CC(CO)CO; C[CH]CO + [CH2]O; 364
chloro: OCC(Cl)CO; [CH2]O + OC[CH]Cl; 365
carboxymethyl: O=C(O)CC(CO)CO; O=C(O)C[CH]CO + [CH2]O; 366
allyl: C=CCC(CO)CO; C=CC[CH]CO + [CH2]O; 366
benzyl: OCC(CO)Cc1ccccc1; [CH2]O + OC[CH]Cc1ccccc1; 367
hydroxymethyl: OCC(CO)CO; [CH2]O + OC[CH]CO; 368
bromo: OCC(Br)CO; [CH2]O + OC[CH]Br; 370
difluoromethyl: OCC(CO)C(F)F; [CH2]O + OC[CH]C(F)F; 370
methylsulfonyl: CS(=O)(=O)C(CO)CO; CS(=O)(=O)[CH]CO + [CH2]O; 371
trifluoromethyl: OCC(CO)C(F)(F)F; [CH2]O + OC[CH]C(F)(F)F; 373
fluoro: OCC(F)CO; [CH2]O + OC[CH]F; 375

Hydrolysis of the C(=O)-O bond with O

substituent: molecule; product; reaction enthalpy (kJ/mol)
hydroxymethyl: O=C(NCCO)OCCl; O=C(O)NCCO + OCCl; -7
hydroxy: O=C(NCO)OCCl; O=C(O)NCO + OCCl; -6
acetyl: CC(=O)CNC(=O)OCCl; CC(=O)CNC(=O)O + OCCl; -5
nitro: O=C(NC[N+](=O)[O-])OCCl; O=C(O)NC[N+](=O)[O-] + OCCl; -4
formyl: O=CCNC(=O)OCCl; O=CCNC(=O)O + OCCl; -4
aminomethyl: NCCNC(=O)OCCl; NCCNC(=O)O + OCCl; -4
cyclopropyl: O=C(NCC1CC1)OCCl; O=C(O)NCC1CC1 + OCCl; -3
bromo: O=C(NCBr)OCCl; O=C(O)NCBr + OCCl; -3
vinyl: C=CCNC(=O)OCCl; C=CCNC(=O)O + OCCl; -2
carboxy: O=C(O)CNC(=O)OCCl; O=C(O)CNC(=O)O + OCCl; 0
trifluoromethyl: O=C(NCC(F)(F)F)OCCl; O=C(O)NCC(F)(F)F + OCCl; 1
cyano: N#CCNC(=O)OCCl; N#CCNC(=O)O + OCCl; 2
chloro: O=C(NCCl)OCCl; O=C(O)NCCl + OCCl; 2
mercapto: O=C(NCS)OCCl; O=C(O)NCS + OCCl; 3
carbamoyl: NC(=O)CNC(=O)OCCl; NC(=O)CNC(=O)O + OCCl; 3
phenyl: O=C(NCc1ccccc1)OCCl; O=C(O)NCc1ccccc1 + OCCl; 4
acetamido: CC(=O)NCNC(=O)OCCl; CC(=O)NCNC(=O)O + OCCl; 4
methoxy: COCNC(=O)OCCl; COCNC(=O)O + OCCl; 4
dimethylamino: CN(C)CNC(=O)OCCl; CN(C)CNC(=O)O + OCCl; 5
tert-butyl: CC(C)(C)CNC(=O)OCCl; CC(C)(C)CNC(=O)O + OCCl; 5